Vibrations (computed, gas phase, harmonic):

ONc1ccccc1CN[C@@H]1CCCCN1, C12H19N3O:

Harmonic vibrations (cm^-1): 27, 37, 58, 106, 127, 153, 196, 217, 235, 246, 283, 318, 334, 350, 383, 439, 461, 467, 487, 521, 544, 564, 606, 641, 747, 755, 778, 796, 821, 850, 863, 871, 880, 888, 934, 949, 956, 957, 982, 992, 1005, 1059, 1063, 1075, 1078, 1115, 1131, 1145, 1161, 1174, 1178, 1192, 1218, 1237, 1259, 1279, 1291, 1303, 1326, 1346, 1346, 1363, 1369, 1382, 1387, 1391, 1400, 1405, 1470, 1481, 1487, 1490, 1491, 1499, 1505, 1509, 1512, 1541, 1637, 1663, 2922, 2980, 3019, 3022, 3025, 3030, 3062, 3076, 3083, 3086, 3094, 3170, 3187, 3206, 3228, 3438, 3483, 3498, 3833
Zero-point energy: 8.383 eV
Entropy at 298.15 K (vibrations below 60 cm^-1 counted as 60): 505.2 J/(mol K)
Rotational constants (GHz): 1.140, 0.244, 0.221

ONc1ccccc1CSc1ccccc1, C13H13NOS:

Harmonic vibrations (cm^-1): 15, 31, 46, 99, 113, 126, 188, 237, 258, 286, 313, 329, 342, 411, 417, 456, 488, 496, 522, 576, 612, 623, 684, 704, 716, 739, 759, 769, 773, 839, 857, 877, 900, 933, 939, 957, 989, 992, 1008, 1017, 1044, 1056, 1066, 1093, 1121, 1122, 1173, 1174, 1175, 1196, 1216, 1259, 1275, 1306, 1328, 1343, 1345, 1390, 1467, 1473, 1483, 1505, 1513, 1533, 1622, 1632, 1635, 1658, 3054, 3117, 3172, 3181, 3188, 3188, 3196, 3202, 3208, 3210, 3232, 3454, 3827
Zero-point energy: 6.315 eV
Entropy at 298.15 K (vibrations below 60 cm^-1 counted as 60): 497.9 J/(mol K)
Rotational constants (GHz): 0.736, 0.378, 0.314